## Conformers (calculated, isolated molecules, atoms numbered as in the SMILES, hydrogens last, ±0.1 kcal/mol)

### O=S(=O)(Nc1cccc(/N=N/c2nn[nH]n2)c1)c1ccnnc1

conformer: shape | energy above the lowest (kcal/mol)
1: O1-S2-N4-C5 167°; S2-N4-C5-C6 -120°; C8-C9-N10-N11 178°; N10-N11-C12-N13 2°; O1-S2-C18-C19 155° | 0.00
2: O1-S2-N4-C5 58°; S2-N4-C5-C6 116°; C8-C9-N10-N11 174°; N10-N11-C12-N13 -8°; O1-S2-C18-C19 -24° | 0.04
3: O1-S2-N4-C5 -55°; S2-N4-C5-C6 -117°; C8-C9-N10-N11 180°; N10-N11-C12-N13 0°; O1-S2-C18-C19 -149° | 0.39
4: O1-S2-N4-C5 172°; S2-N4-C5-C6 -113°; C8-C9-N10-N11 -173°; N10-N11-C12-N13 7°; O1-S2-C18-C19 -14° | 0.45
5: O1-S2-N4-C5 56°; S2-N4-C5-C6 117°; C8-C9-N10-N11 178°; N10-N11-C12-N13 173°; O1-S2-C18-C19 -23° | 0.52

### O=S(=O)(Nc1cccc(/N=N\c2nn[nH]n2)c1)c1ccnnc1

1: O1-S2-N4-C5 168°; S2-N4-C5-C6 -121°; C8-C9-N10-N11 66°; N10-N11-C12-N13 -126°; O1-S2-C18-C19 -16°; hydrogen bond N15-H···N22 2.12 Å | 0.00
2: O1-S2-N4-C5 167°; S2-N4-C5-C6 55°; C8-C9-N10-N11 -138°; N10-N11-C12-N13 -122°; O1-S2-C18-C19 160°; hydrogen bond N15-H···N21 2.22 Å | 2.42
3: O1-S2-N4-C5 -173°; S2-N4-C5-C6 166°; C8-C9-N10-N11 123°; N10-N11-C12-N13 -58°; O1-S2-C18-C19 116° | 3.76
4: O1-S2-N4-C5 59°; S2-N4-C5-C6 119°; C8-C9-N10-N11 -61°; N10-N11-C12-N13 -54°; O1-S2-C18-C19 -28° | 3.96

### O=Cc1cccnc1OC(F)(F)F

1: O1-C2-C3-C4 0°; N7-C8-O9-C10 0°; C8-O9-C10-F11 180° | 0.00
2: O1-C2-C3-C4 1°; N7-C8-O9-C10 -77°; C8-O9-C10-F11 -56° | 2.01
3: O1-C2-C3-C4 180°; N7-C8-O9-C10 0°; C8-O9-C10-F11 61° | 3.08
4: O1-C2-C3-C4 169°; N7-C8-O9-C10 -69°; C8-O9-C10-F11 -46° | 5.12